Conformers of CC[C@]1(N)[C@H](SC)CC[C@@H]2OCN(COc3ncon3)[C@H]21 (calculated, isolated molecules, atoms numbered as in the SMILES, hydrogens last, from a machine-learned potential, ±0.1 kcal/mol)

conformer,shape,ΔE (kcal/mol)
1,C1-C2-C3-N4 62°; C2-C3-N4-H27 37°; C3-C5-S6-C7 160°; C12-N13-C14-O15 61°; N13-C14-O15-C16 171°; C2 on C3 equatorial; N4 on C3 axial; S6 on C5 axial; O11 on C10 equatorial; N13 on C21 equatorial,0.00
2,C1-C2-C3-N4 63°; C2-C3-N4-H27 162°; C3-C5-S6-C7 156°; C12-N13-C14-O15 59°; N13-C14-O15-C16 154°; C2 on C3 equatorial; N4 on C3 axial; S6 on C5 axial; O11 on C10 equatorial; N13 on C21 equatorial,1.52
3,C1-C2-C3-N4 -51°; C2-C3-N4-H27 -174°; C3-C5-S6-C7 172°; C12-N13-C14-O15 59°; N13-C14-O15-C16 144°; C2 on C3 equatorial; N4 on C3 axial; S6 on C5 axial; O11 on C10 equatorial; N13 on C21 equatorial,1.67
4,C1-C2-C3-N4 -180°; C2-C3-N4-H27 -58°; C3-C5-S6-C7 155°; C12-N13-C14-O15 165°; N13-C14-O15-C16 174°,2.18
5,C1-C2-C3-N4 -149°; C2-C3-N4-H27 -61°; C3-C5-S6-C7 168°; C12-N13-C14-O15 66°; N13-C14-O15-C16 -83°; C2 on C3 equatorial; N4 on C3 axial; S6 on C5 axial; O11 on C10 equatorial; N13 on C21 equatorial,2.67